**Electron affinities of radicals (calculated, gas phase, 298.15 K, machine-learned potential, ±0.5 kcal/mol)**

radical: anion | electron affinity (kcal/mol)
- CC([S])CF: CC([S-])CF | 55.9
- CC([S])CN(C)C: CC([S-])CN(C)C | 49.2
- CC([S])CS(C)(=O)=O: CC([S-])CS(C)(=O)=O | 64.5
- CC(S)[CH]S(C)(=O)=O: CC(S)[CH-]S(C)(=O)=O | 53.8
- [CH2]S(=O)(=O)CC(C)S: [CH2-]S(=O)(=O)CC(C)S | 58.5
- CCC(C)C[N]C(C)=O: CCC(C)C[N-]C(C)=O | 61.7
- [CH2]C(=O)NCC(C)CC: [CH2-]C(=O)NCC(C)CC | 36.7